Calculated electron affinities of radicals (isolated molecules, 298.15 K, machine-learned potential, ±0.6 kcal/mol)

radical: anion; electron affinity (kcal/mol)
- [CH2]C(=O)c1ccc2nc(CO)[nH]c2c1: [CH2-]C(=O)c1ccc2nc(CO)[nH]c2c1; 50.8
- CC(=O)c1ccc2nc(C[O])[nH]c2c1: CC(=O)c1ccc2nc(C[O-])[nH]c2c1; 69.4
- CC(=O)c1ccc2c(c1)[N]C(CO)=N2: CC(=O)c1ccc2nc(CO)[n-]c2c1; 85.8
- [CH2]C(=O)c1ccc2nc(Cl)[nH]c2c1: [CH2-]C(=O)c1ccc2nc(Cl)[nH]c2c1; 51.4
- CC(=O)c1ccc2c(c1)[N]C(Cl)=N2: CC(=O)c1ccc2nc(Cl)[n-]c2c1; 88.2
- [CH2]C(=O)c1ccc2nc(F)[nH]c2c1: [CH2-]C(=O)c1ccc2nc(F)[nH]c2c1; 50.7
- CC(=O)c1ccc2c(c1)[N]C(F)=N2: CC(=O)c1ccc2nc(F)[n-]c2c1; 86.9
- [CH2]C(=O)c1ccc2nc(N(C)C)[nH]c2c1: [CH2-]C(=O)c1ccc2nc(N(C)C)[nH]c2c1; 44.7
- CC(=O)c1ccc2c(c1)[N]C(N(C)C)=N2: CC(=O)c1ccc2nc(N(C)C)[n-]c2c1; 65.6
- [CH2]C(=O)c1ccc2nc(O)[nH]c2c1: [CH2-]C(=O)c1ccc2nc(O)[nH]c2c1; 47.3
- CC(=O)c1ccc2nc([O])[nH]c2c1: CC(=O)c1ccc2nc([O-])[nH]c2c1; 72.9
- CC(=O)c1ccc2c(c1)[N]C(O)=N2: CC(=O)c1ccc2nc(O)[n-]c2c1; 78.5
- [CH2]C(=O)c1ccc2nc(S)[nH]c2c1: [CH2-]C(=O)c1ccc2nc(S)[nH]c2c1; 49.3
- CC(=O)c1ccc2nc([S])[nH]c2c1: CC(=O)c1ccc2nc([S-])[nH]c2c1; 73.6
- CC(=O)c1ccc2c(c1)[N]C(S)=N2: CC(=O)c1ccc2nc(S)[n-]c2c1; 81.3
- [CH2]C(=O)c1ccc2nc([N+](=O)[O-])[nH]c2c1: [CH2-]C(=O)c1ccc2nc([N+](=O)[O-])[nH]c2c1; 58.9
- CC(=O)c1ccc2c(c1)[N]C([N+](=O)[O-])=N2: CC(=O)c1ccc2nc([N+](=O)[O-])[n-]c2c1; 100.2
- [CH2]C(=O)c1ccc2nc[nH]c2c1: [CH2-]C(=O)c1ccc2nc[nH]c2c1; 48.6
- CC(=O)c1ccc2c(c1)[N]C=N2: CC(=O)c1ccc2nc[n-]c2c1; 82.5
- [CH2]C(=O)c1nc2ccc(C#N)cc2[nH]1: [CH2-]C(=O)c1nc2ccc(C#N)cc2[nH]1; 65.8
- CC(=O)C1=Nc2ccc(C#N)cc2[N]1: CC(=O)c1nc2ccc(C#N)cc2[n-]1; 96.7
- [CH2]C(=O)c1nc2ccc(C(N)=O)cc2[nH]1: [CH2-]C(=O)c1nc2ccc(C(N)=O)cc2[nH]1; 61.1
- CC(=O)c1nc2ccc(C([NH])=O)cc2[nH]1: CC(=O)c1nc2ccc(C([NH-])=O)cc2[nH]1; 75.2
- CC(=O)C1=Nc2ccc(C(N)=O)cc2[N]1: CC(=O)c1nc2ccc(C(N)=O)cc2[n-]1; 89.3
- [CH2]C(=O)c1nc2ccc(C)cc2[nH]1: [CH2-]C(=O)c1nc2ccc(C)cc2[nH]1; 55.6
- CC(=O)C1=Nc2ccc(C)cc2[N]1: CC(=O)c1nc2ccc(C)cc2[n-]1; 79.5
- [CH2]C(=O)c1nc2ccc(C3CC3)cc2[nH]1: [CH2-]C(=O)c1nc2ccc(C3CC3)cc2[nH]1; 55.7
- CC(=O)C1=Nc2ccc(C3CC3)cc2[N]1: CC(=O)c1nc2ccc(C3CC3)cc2[n-]1; 80.9